Tautomeric equilibria, calculated (isolated molecules, 298.15 K, machine-learned potential, ±0.5 kcal/mol)

tautomer A: tautomer B, ΔH (A to B) (kcal/mol), ΔG (A to B) (kcal/mol)
C#Cc1cccc2cc(C(C)=O)[nH]c12: C#Cc1cccc2c1=NC(=C(C)O)C=2, 24.2, 24.8
C#Cc1cccc2cc(C(C)=O)[nH]c12: C#Cc1cccc2c1=NC(C(C)=O)C=2, 35.7, 35.7
C#Cc1cccc2cc(C(C)=O)[nH]c12: C#Cc1cccc2cc(C(=C)O)[nH]c12, 14.2, 14.8
C#Cc1cccc2cc(C(C)=O)[nH]c12: C#Cc1cccc2c1=NC(C(=C)O)C=2, 47.0, 47.6
NC(=O)CCCON=O: N=C(O)CCCON=O, 12.4, 13.0
NC(=O)CCCON=O: NC(O)=CCCON=O, 23.3, 23.9
CC(=O)Nc1ccc(C(N)=O)o1: CC(O)=Nc1ccc(C(N)=O)o1, 8.0, 9.8
CC(=O)Nc1ccc(C(N)=O)o1: C=C(O)Nc1ccc(C(N)=O)o1, 23.5, 23.9
CC(=O)Nc1ccc(C(N)=O)o1: C=C(O)N=C1CC=C(C(N)=O)O1, 28.8, 30.6
CC(=O)Nc1ccc(C(N)=O)o1: CC(=O)N=C1CC=C(C(=N)O)O1, 23.1, 24.9